Computed tautomers (isolated molecules, 298.15 K, from a machine-learned potential, ±0.6 kcal/mol)

tautomer A: tautomer B, ΔH (A to B) (kcal/mol), ΔG (A to B) (kcal/mol)
CN(CF)C(=O)CCc1ccccc1: CN(CF)C(O)=CCc1ccccc1, 21.6, 22.5